Geometry and vibrations (calculated, isolated molecules, Å, at the energy minimum):

C=Cn1ccnc1, C5H6N2:

Vibrational wavenumbers, cm⁻¹: 77, 213, 244, 491, 599, 664, 673, 708, 729, 829, 880, 882, 911, 985, 1025, 1065, 1100, 1135, 1256, 1315, 1327, 1355, 1429, 1466, 1534, 1553, 1707, 3178, 3207, 3253, 3263, 3274, 3296
Zero-point energy: 65.2 kcal/mol
Entropy at 298.15 K (vibrations below 60 cm^-1 counted as 60): 324.9 J/(mol K)
Rotational constants (GHz): 8.324, 2.116, 1.687

13
C=Cn1ccnc1 C5H6N2
C -1.360 0.161 0.188
H 3.136 -0.452 -0.447
H -3.095 -0.982 0.313
N 1.987 1.331 -0.126
H -1.861 1.107 0.335
C -2.027 -0.990 0.174
H -1.539 -1.941 0.028
C 0.969 -0.683 -0.196
C 0.702 1.484 0.051
C 2.162 -0.028 -0.282
H 0.713 -1.723 -0.267
N 0.023 0.297 0.020
H 0.190 2.418 0.209

CC(=O)[C@H](NC(=O)c1ccccc1)C(=O)O, C11H11NO4:

Vibrational wavenumbers, cm⁻¹: 34, 43, 45, 80, 84, 105, 125, 175, 211, 234, 267, 313, 329, 392, 408, 435, 454, 490, 524, 593, 623, 625, 652, 686, 702, 724, 774, 815, 824, 862, 908, 919, 950, 969, 990, 997, 1016, 1018, 1048, 1053, 1104, 1126, 1177, 1184, 1197, 1208, 1251, 1285, 1331, 1340, 1357, 1373, 1399, 1475, 1478, 1482, 1482, 1524, 1563, 1625, 1653, 1678, 1775, 1825, 3029, 3057, 3136, 3167, 3179, 3190, 3201, 3210, 3217, 3296, 3588
Zero-point energy: 131.0 kcal/mol
Entropy at 298.15 K (vibrations below 60 cm^-1 counted as 60): 512.3 J/(mol K)
Rotational constants (GHz): 1.115, 0.289, 0.243

27
CC(=O)[C@H](NC(=O)c1ccccc1)C(=O)O C11H11NO4
H -1.434 -0.024 1.756
C -0.044 -3.607 2.175
N 0.165 0.533 -0.264
C 1.805 1.546 -1.824
C 0.316 -2.858 1.064
C 0.260 -0.808 -0.300
H -0.190 1.024 0.542
C -1.385 -1.773 2.980
H 0.500 4.198 -2.373
C -0.364 2.691 -1.186
O 0.702 -1.390 -1.296
H -2.056 -1.356 3.718
O 2.452 0.424 -2.100
C 0.324 1.350 -1.442
H -0.577 3.142 -3.274
O -0.830 2.919 -0.092
H -1.177 -3.650 3.998
C -0.894 -3.065 3.134
H -0.167 0.859 -2.289
C -0.444 3.659 -2.325
H -1.260 4.354 -2.150
H 0.335 -4.612 2.293
C -0.164 -1.558 0.913
H 1.857 -0.351 -1.957
C -1.021 -1.018 1.873
H 0.968 -3.260 0.302
O 2.324 2.629 -1.875

CC(C)(C)c1cc(O)cc2ocnc12, C11H13NO2:

Vibrational wavenumbers, cm⁻¹: 61, 109, 156, 176, 238, 252, 268, 279, 308, 311, 325, 337, 350, 370, 391, 408, 474, 502, 564, 629, 638, 644, 682, 789, 816, 824, 848, 859, 867, 929, 949, 958, 967, 977, 1011, 1059, 1060, 1114, 1134, 1189, 1226, 1239, 1246, 1276, 1290, 1317, 1366, 1378, 1399, 1399, 1428, 1453, 1486, 1498, 1499, 1510, 1516, 1532, 1552, 1573, 1656, 1671, 3028, 3029, 3033, 3100, 3102, 3106, 3111, 3135, 3137, 3184, 3234, 3279, 3845
Zero-point energy: 139.6 kcal/mol
Entropy at 298.15 K (vibrations below 60 cm^-1 counted as 60): 451.0 J/(mol K)
Rotational constants (GHz): 0.886, 0.690, 0.424

27
CC(C)(C)c1cc(O)cc2ocnc12 C11H13NO2
O 0.141 -3.873 0.556
H -1.059 -0.536 -2.612
C -1.368 1.630 -0.966
C -0.104 0.785 -1.165
C 0.189 -0.771 2.322
H 0.708 -0.487 -2.737
C 0.004 -0.226 -0.034
H -0.039 -1.990 -1.250
H -1.334 2.168 -0.022
H -1.453 2.356 -1.776
H -2.258 1.000 -0.978
C 0.091 0.174 1.308
H 1.061 2.423 -1.955
H 0.228 1.917 3.960
O 0.255 -0.108 3.516
N 0.096 1.448 1.898
H 0.076 -4.015 -0.391
H 1.199 2.237 -0.201
H 2.041 1.115 -1.281
H 0.287 -2.856 2.934
C 0.210 -2.140 2.132
H -0.258 0.873 -3.302
C 0.024 -1.602 -0.243
C 1.129 1.697 -1.143
C 0.124 -2.532 0.806
C -0.182 0.108 -2.530
C 0.191 1.205 3.154

C#Cc1cc(S)oc1P(C)C, C8H9OPS:

Vibrational wavenumbers, cm⁻¹: 29, 84, 99, 115, 124, 169, 195, 209, 215, 237, 280, 311, 333, 405, 458, 468, 572, 618, 633, 656, 666, 688, 690, 724, 834, 841, 892, 921, 953, 968, 976, 1070, 1100, 1165, 1210, 1315, 1330, 1380, 1465, 1471, 1477, 1484, 1515, 1599, 2176, 2679, 3034, 3036, 3125, 3125, 3133, 3134, 3274, 3463
Zero-point energy: 90.2 kcal/mol
Entropy at 298.15 K (vibrations below 60 cm^-1 counted as 60): 469.9 J/(mol K)
Rotational constants (GHz): 0.995, 0.633, 0.431

20
C#Cc1cc(S)oc1P(C)C C8H9OPS
H -1.805 1.178 3.483
H -0.845 -3.329 -0.733
C -0.065 1.539 -0.546
H 1.441 -1.969 1.119
P 0.409 -1.282 -1.011
H 2.635 -1.350 -0.043
C 0.079 1.997 -1.882
C 0.196 2.417 -3.007
H 1.963 -2.968 -0.255
H 0.303 2.771 -4.002
H -1.086 -2.275 0.677
C 0.055 0.245 -0.106
H -0.546 3.399 0.633
C -0.373 2.339 0.603
C -0.999 -2.300 -0.408
C -0.412 1.485 1.657
S -0.617 1.785 3.358
C 1.736 -1.953 0.071
O -0.147 0.210 1.248
H -1.923 -1.939 -0.855